## Effects of one substituent (calculated, isolated molecules, 298.15 K, from a machine-learned potential, ±0.5 kcal/mol)

### Bond dissociation enthalpy

{"substituent": "methoxycarbonyl", "molecule": "COC(=O)CNC[N+](=O)[O-]", "product": "COC(=O)CN[CH][N+](=O)[O-] + [H]", "bond_dissociation_enthalpy_kcal_per_mol": 86.1}
{"substituent": "nitro", "molecule": "O=[N+]([O-])CNC[N+](=O)[O-]", "product": "O=[N+]([O-])[CH]NC[N+](=O)[O-] + [H]", "bond_dissociation_enthalpy_kcal_per_mol": 86.5}
{"substituent": "methylsulfonyl", "molecule": "CS(=O)(=O)CNC[N+](=O)[O-]", "product": "CS(=O)(=O)CN[CH][N+](=O)[O-] + [H]", "bond_dissociation_enthalpy_kcal_per_mol": 86.5}
{"substituent": "ethyl", "molecule": "CCCNC[N+](=O)[O-]", "product": "CCCN[CH][N+](=O)[O-] + [H]", "bond_dissociation_enthalpy_kcal_per_mol": 83.2}
{"substituent": "formyl", "molecule": "O=CCNC[N+](=O)[O-]", "product": "O=CCN[CH][N+](=O)[O-] + [H]", "bond_dissociation_enthalpy_kcal_per_mol": 85.3}
{"substituent": "cyclopropyl", "molecule": "O=[N+]([O-])CNCC1CC1", "product": "O=[N+]([O-])[CH]NCC1CC1 + [H]", "bond_dissociation_enthalpy_kcal_per_mol": 84.5}
{"substituent": "methyl", "molecule": "CCNC[N+](=O)[O-]", "product": "CCN[CH][N+](=O)[O-] + [H]", "bond_dissociation_enthalpy_kcal_per_mol": 83.9}
{"substituent": "amino", "molecule": "NCNC[N+](=O)[O-]", "product": "NCN[CH][N+](=O)[O-] + [H]", "bond_dissociation_enthalpy_kcal_per_mol": 84.0}
{"substituent": "hydroxymethyl", "molecule": "O=[N+]([O-])CNCCO", "product": "O=[N+]([O-])[CH]NCCO + [H]", "bond_dissociation_enthalpy_kcal_per_mol": 84.5}
{"substituent": "cyano", "molecule": "N#CCNC[N+](=O)[O-]", "product": "N#CCN[CH][N+](=O)[O-] + [H]", "bond_dissociation_enthalpy_kcal_per_mol": 87.5}
{"substituent": "bromo", "molecule": "O=[N+]([O-])CNCBr", "product": "O=[N+]([O-])[CH]NCBr + [H]", "bond_dissociation_enthalpy_kcal_per_mol": 84.9}
{"substituent": "acetyl", "molecule": "CC(=O)CNC[N+](=O)[O-]", "product": "CC(=O)CN[CH][N+](=O)[O-] + [H]", "bond_dissociation_enthalpy_kcal_per_mol": 86.7}
{"substituent": "H", "molecule": "CNC[N+](=O)[O-]", "product": "CN[CH][N+](=O)[O-] + [H]", "bond_dissociation_enthalpy_kcal_per_mol": 83.9}
{"substituent": "methylthio", "molecule": "CSCNC[N+](=O)[O-]", "product": "CSCN[CH][N+](=O)[O-] + [H]", "bond_dissociation_enthalpy_kcal_per_mol": 84.4}
{"substituent": "isopropyl", "molecule": "CC(C)CNC[N+](=O)[O-]", "product": "CC(C)CN[CH][N+](=O)[O-] + [H]", "bond_dissociation_enthalpy_kcal_per_mol": 82.9}
{"substituent": "chloro", "molecule": "O=[N+]([O-])CNCCl", "product": "O=[N+]([O-])[CH]NCCl + [H]", "bond_dissociation_enthalpy_kcal_per_mol": 86.0}
{"substituent": "dimethylamino", "molecule": "CN(C)CNC[N+](=O)[O-]", "product": "CN(C)CN[CH][N+](=O)[O-] + [H]", "bond_dissociation_enthalpy_kcal_per_mol": 83.9}
{"substituent": "vinyl", "molecule": "C=CCNC[N+](=O)[O-]", "product": "C=CCN[CH][N+](=O)[O-] + [H]", "bond_dissociation_enthalpy_kcal_per_mol": 84.1}
{"substituent": "trifluoromethyl", "molecule": "O=[N+]([O-])CNCC(F)(F)F", "product": "O=[N+]([O-])[CH]NCC(F)(F)F + [H]", "bond_dissociation_enthalpy_kcal_per_mol": 85.7}
{"substituent": "phenyl", "molecule": "O=[N+]([O-])CNCc1ccccc1", "product": "O=[N+]([O-])[CH]NCc1ccccc1 + [H]", "bond_dissociation_enthalpy_kcal_per_mol": 85.0}

### Deprotonation enthalpy

{"substituent": "hydroxymethyl", "molecule": "C=C(C)C(O)(C#N)CCO", "product": "C=C(C)C([O-])(C#N)CCO", "deprotonation_enthalpy_kcal_per_mol": 349.7}
{"substituent": "methylsulfonyl", "molecule": "C=C(C)C(O)(C#N)CS(C)(=O)=O", "product": "C=C(C)C([O-])(C#N)CS(C)(=O)=O", "deprotonation_enthalpy_kcal_per_mol": 339.2}
{"substituent": "ethyl", "molecule": "C=C(C)C(O)(C#N)CCC", "product": "C=C(C)C([O-])(C#N)CCC", "deprotonation_enthalpy_kcal_per_mol": 352.2}
{"substituent": "benzyl", "molecule": "C=C(C)C(O)(C#N)CCc1ccccc1", "product": "C=C(C)C([O-])(C#N)CCc1ccccc1", "deprotonation_enthalpy_kcal_per_mol": 349.4}
{"substituent": "hydroxy", "molecule": "C=C(C)C(O)(C#N)CO", "product": "C=C(C)C([O-])(C#N)CO", "deprotonation_enthalpy_kcal_per_mol": 342.9}
{"substituent": "H", "molecule": "C=C(C)C(C)(O)C#N", "product": "C=C(C)C(C)([O-])C#N", "deprotonation_enthalpy_kcal_per_mol": 353.7}
{"substituent": "amino", "molecule": "C=C(C)C(O)(C#N)CN", "product": "C=C(C)C([O-])(C#N)CN", "deprotonation_enthalpy_kcal_per_mol": 350.1}
{"substituent": "dimethylphosphino", "molecule": "C=C(C)C(O)(C#N)CP(C)C", "product": "C=C(C)C([O-])(C#N)CP(C)C", "deprotonation_enthalpy_kcal_per_mol": 349.3}